Computed geometry (isolated molecules, Å, at the energy minimum)

Nc1cncc(N)c1, C5H7N3:

Rotational constants (GHz): 3.849, 1.858, 1.256

15
Nc1cncc(N)c1 C5H7N3
H 2.9351 -0.8642 1.0092
C 1.1019 -0.2313 0.4266
C -1.0009 0.3525 -0.5686
H -2.7193 1.1217 -1.3163
H 0.8996 1.0791 -1.2692
H -1.3423 1.8145 -1.9344
C 0.3887 -1.0142 1.3383
N -0.9369 -1.1222 1.3210
H -2.6938 -0.5646 0.4001
N 2.4865 -0.0998 0.5324
C 0.3851 0.4619 -0.5424
C -1.6158 -0.4549 0.3918
N -1.7547 0.9751 -1.5633
H 2.9517 0.1109 -0.3346
H 0.9150 -1.5643 2.1095

Nc1cncc([N+](=O)[O-])c1, C5H5N3O2:

Rotational constants (GHz): 2.795, 1.004, 0.739

15
Nc1cncc([N+](=O)[O-])c1 C5H5N3O2
H 0.1592 -2.7153 0.6410
N -0.1411 2.4954 0.5014
C 0.0962 -1.6347 0.5788
H -0.0280 -1.3315 -2.6800
N 0.3008 -1.7636 -1.8335
O -0.1762 3.0568 1.5853
H 0.0673 0.9330 -1.6340
H 0.0207 -2.7269 -1.7639
C 0.1291 -1.0153 -0.6788
C 0.0483 0.3724 -0.7113
C -0.0798 0.3472 1.7040
N -0.0066 -0.9849 1.7331
H -0.1627 0.8753 2.6406
C -0.0546 1.0318 0.4999
O -0.1728 3.0604 -0.5825

O=Cc1cncc(Br)c1, C6H4BrNO:

Rotational constants (GHz): 2.210, 0.637, 0.495

13
O=Cc1cncc(Br)c1 C6H4BrNO
C -0.6741 0.7815 -0.0536
H 2.7678 1.0231 -0.1489
C 0.6688 0.4062 -0.0473
C 1.7391 1.4214 -0.1548
C -1.6123 -0.2248 0.0509
O 1.5302 2.6084 -0.2439
Br -3.4528 0.1665 0.0454
H -0.9471 1.8236 -0.1388
H 2.0310 -1.2517 0.0673
H -1.9304 -2.3452 0.2409
C 0.9930 -0.9406 0.0613
C -1.1971 -1.5542 0.1579
N 0.0841 -1.9143 0.1635

O=Cc1cncc(C(=O)O)c1, C7H5NO3:

Rotational constants (GHz): 2.601, 0.673, 0.535

16
O=Cc1cncc(C(=O)O)c1 C7H5NO3
C -0.2752 0.4351 -1.5306
O 2.3847 0.9557 -2.0259
H 1.0207 -0.3118 1.4979
C 0.2866 -0.1761 0.7141
H 3.3377 1.1025 -2.0724
C -1.5371 -0.9119 2.2371
O 2.9845 0.4119 0.0646
O -2.6922 -1.1680 2.4819
H -0.7526 -1.0256 3.0054
C -1.9495 -0.2318 -0.1377
H 0.0127 0.7773 -2.5144
C 0.6900 0.2682 -0.5403
H -3.0027 -0.4277 0.0133
N -1.5776 0.1929 -1.3423
C 2.1285 0.5424 -0.7719
C -1.0583 -0.4330 0.9213

O=Cc1cncc(O)c1, C6H5NO2:

Rotational constants (GHz): 3.056, 1.303, 0.914

14
O=Cc1cncc(O)c1 C6H5NO2
C -1.7765 0.0346 0.6755
O -1.7564 -2.1336 -0.2334
N -1.2475 1.2159 0.9687
C 2.1697 0.8071 -0.4715
C 0.0164 1.4349 0.5882
C -1.0839 -0.9772 -0.0031
C 0.2193 -0.7467 -0.3945
H 0.8096 -1.4853 -0.9221
H -2.7983 -0.1456 0.9829
O 2.8970 0.0359 -1.0549
C 0.7795 0.4933 -0.0874
H -1.1832 -2.7502 -0.6946
H 0.4340 2.4032 0.8347
H 2.5204 1.8136 -0.1883